Computed bonds broken and formed (isolated molecules, 298.15 K, bond dissociation enthalpies in kJ/mol, from a machine-learned potential, ±2 kJ/mol)

NC(=O)c1ccnc(C(F)(F)F)c1 + CCl → C + NC(=O)c1ccnc(C(F)(F)F)c1Cl
Broken: H-C in NC(=O)c1ccnc(C(F)(F)F)c1 471, C-Cl in CCl 350
Formed: H-C in C 438, C-Cl in NC(=O)c1ccnc(C(F)(F)F)c1Cl 374
ΔH = 821 - 812 = 9 kJ/mol

NC(=O)c1ccnc(C2CC2)c1 + O → O=C(O)c1ccnc(C2CC2)c1 + N
Broken: C-N in NC(=O)c1ccnc(C2CC2)c1 415, O-H in O 496
Formed: C-O in O=C(O)c1ccnc(C2CC2)c1 461, N-H in N 449
ΔH = 911 - 910 = 1 kJ/mol